# Isomers, computed (gas phase, 298.15 K)

## C14H18O3 (±0.03 eV)

isomer	enthalpy above the lowest of these (eV)
O=C(OCCc1ccccc1)OCC1CCC1	0.834
CC(=O)O[C@@H]1CCC[C@@H](Cc2ccccc2)O1	0.000
COC(=O)[C@@H]1CCC[C@@H](Cc2ccccc2)O1	0.319
COc1ccc(C(=O)CC(=O)C(C)(C)C)cc1	0.635
COc1ccc([C@@H]2CC[C@@H](CCO)C2=O)cc1	0.853

## C12H19N3O5S (±0.013 eV)

isomer	enthalpy above the lowest of these (eV)
CCO[C@@H]1SC[C@@H](NC(=O)[C@@H](C)Oc2nonc2O)[C@H]1C	0.136
CCO[C@@H]1SC[C@H](NC(=O)[C@@H](C)Oc2nonc2O)[C@@H]1C	0.000
CCO[C@@H]1SC[C@@H](NC(=O)[C@H](C)Oc2nonc2O)[C@@H]1C	0.134
CCO[C@@H]1SC[C@@H](NC(=O)[C@@H](C)Oc2nonc2O)[C@@H]1C	0.173

## C12H9Cl (±0.02 eV)

isomer	enthalpy above the lowest of these (eV)
CC#CC=C=Cc1ccc(Cl)cc1	0.604
CC#CCC#Cc1ccc(Cl)cc1	0.760
CC#CC#CCc1ccc(Cl)cc1	0.613
C#C/C=C\C=C\c1ccc(Cl)cc1	0.000
C#CC=C=CCc1ccc(Cl)cc1	0.908

## C7H8F2O3 (±0.01 eV)

isomer	enthalpy above the lowest of these (eV)
C=C[C@@H](O/C=C/C(=O)O)C(F)F	0.000
C=C[C@@H](O/C=C\C(=O)O)C(F)F	0.116

## C6H11N (±0.007 eV)

isomer	enthalpy above the lowest of these (eV)
N[C@@H]1C[C@H]1C1CC1	0.000
N[C@@H]1C[C@@H]1C1CC1	0.034

## C9H12O3 (±0.02 eV)

isomer	enthalpy above the lowest of these (eV)
CC#C[C@@H](O)C(=O)CCC(C)=O	1.421
C#CCCC(=O)[C@@H](O)CC(C)=O	1.482
C=CC[C@@](O)(OC)c1ccco1	1.264
C=C(C)C(O)(O)Cc1ccco1	0.657
CO[C@@H](O)COc1ccccc1	0.512
CO[C@@](C)(O)Oc1ccccc1	0.000